Calculated bond dissociation enthalpies (gas phase, 298.15 K, ±0.5 kcal/mol)

**CC(=O)CC=NOC(C)=O**

{"bond": "N-O", "radicals_formed": "CC(=O)CC=[N] + CC([O])=O", "bond_dissociation_enthalpy_kcal_per_mol": 51.3}
{"bond": "C-C", "radicals_formed": "C[C]=O + [CH2]C=NOC(C)=O", "bond_dissociation_enthalpy_kcal_per_mol": 70.0}
{"bond": "C-O", "radicals_formed": "CC(=O)CC=N[O] + C[C]=O", "bond_dissociation_enthalpy_kcal_per_mol": 73.5}
{"bond": "C-H", "radicals_formed": "CC(=O)[CH]C=NOC(C)=O + [H]", "bond_dissociation_enthalpy_kcal_per_mol": 83.9}
{"bond": "C-C", "radicals_formed": "[CH3] + CC(=O)ON=CC[C]=O", "bond_dissociation_enthalpy_kcal_per_mol": 86.4}
{"bond": "C-C", "radicals_formed": "[CH2]C(C)=O + [CH]=NOC(C)=O", "bond_dissociation_enthalpy_kcal_per_mol": 91.5}
{"bond": "C-C", "radicals_formed": "CC(=O)CC=NO[C]=O + [CH3]", "bond_dissociation_enthalpy_kcal_per_mol": 93.0}
{"bond": "C-H", "radicals_formed": "[CH2]C(=O)CC=NOC(C)=O + [H]", "bond_dissociation_enthalpy_kcal_per_mol": 96.4}
{"bond": "C-H", "radicals_formed": "[CH2]C(=O)ON=CCC(C)=O + [H]", "bond_dissociation_enthalpy_kcal_per_mol": 99.3}
{"bond": "C-H", "radicals_formed": "CC(=O)C[C]=NOC(C)=O + [H]", "bond_dissociation_enthalpy_kcal_per_mol": 105.5}

**CC(=O)CCC(=O)ON=COC(F)(F)F**

{"bond": "N-O", "radicals_formed": "CC(=O)CCC([O])=O + [N]=COC(F)(F)F", "bond_dissociation_enthalpy_kcal_per_mol": 54.1}
{"bond": "C-O", "radicals_formed": "CC(=O)CC[C]=O + [O]N=COC(F)(F)F", "bond_dissociation_enthalpy_kcal_per_mol": 77.6}
{"bond": "C-O", "radicals_formed": "CC(=O)CCC(=O)ON=C[O] + F[C](F)F", "bond_dissociation_enthalpy_kcal_per_mol": 78.6}
{"bond": "C-C", "radicals_formed": "[CH2]C(C)=O + [CH2]C(=O)ON=COC(F)(F)F", "bond_dissociation_enthalpy_kcal_per_mol": 82.1}
{"bond": "C-C", "radicals_formed": "C[C]=O + [CH2]CC(=O)ON=COC(F)(F)F", "bond_dissociation_enthalpy_kcal_per_mol": 85.2}
{"bond": "C-C", "radicals_formed": "[CH3] + O=[C]CCC(=O)ON=COC(F)(F)F", "bond_dissociation_enthalpy_kcal_per_mol": 86.2}
{"bond": "C-C", "radicals_formed": "[CH2]CC(C)=O + O=[C]ON=COC(F)(F)F", "bond_dissociation_enthalpy_kcal_per_mol": 94.4}
{"bond": "C-H", "radicals_formed": "CC(=O)[CH]CC(=O)ON=COC(F)(F)F + [H]", "bond_dissociation_enthalpy_kcal_per_mol": 95.5}
{"bond": "C-H", "radicals_formed": "[CH2]C(=O)CCC(=O)ON=COC(F)(F)F + [H]", "bond_dissociation_enthalpy_kcal_per_mol": 96.7}
{"bond": "C-H", "radicals_formed": "CC(=O)C[CH]C(=O)ON=COC(F)(F)F + [H]", "bond_dissociation_enthalpy_kcal_per_mol": 97.3}
{"bond": "C-O", "radicals_formed": "[CH]=NOC(=O)CCC(C)=O + [O]C(F)(F)F", "bond_dissociation_enthalpy_kcal_per_mol": 103.3}
{"bond": "C-H", "radicals_formed": "CC(=O)CCC(=O)ON=[C]OC(F)(F)F + [H]", "bond_dissociation_enthalpy_kcal_per_mol": 109.7}
{"bond": "C-F", "radicals_formed": "CC(=O)CCC(=O)ON=CO[C](F)F + [F]", "bond_dissociation_enthalpy_kcal_per_mol": 127.8}

**CC(=O)NC=NOC(=O)CBr**

{"bond": "N-O", "radicals_formed": "CC(=O)NC=[N] + [O]C(=O)CBr", "bond_dissociation_enthalpy_kcal_per_mol": 56.1}
{"bond": "C-Br", "radicals_formed": "[CH2]C(=O)ON=CNC(C)=O + [Br]", "bond_dissociation_enthalpy_kcal_per_mol": 62.5}
{"bond": "C-O", "radicals_formed": "CC(=O)NC=N[O] + O=[C]CBr", "bond_dissociation_enthalpy_kcal_per_mol": 76.1}
{"bond": "C-C", "radicals_formed": "CC(=O)NC=NO[C]=O + [CH2]Br", "bond_dissociation_enthalpy_kcal_per_mol": 87.8}
{"bond": "C-N", "radicals_formed": "C[C]=O + [NH]C=NOC(=O)CBr", "bond_dissociation_enthalpy_kcal_per_mol": 88.1}
{"bond": "C-C", "radicals_formed": "[CH3] + O=[C]NC=NOC(=O)CBr", "bond_dissociation_enthalpy_kcal_per_mol": 91.4}
{"bond": "C-H", "radicals_formed": "CC(=O)NC=NOC(=O)[CH]Br + [H]", "bond_dissociation_enthalpy_kcal_per_mol": 97.3}
{"bond": "C-H", "radicals_formed": "[CH2]C(=O)NC=NOC(=O)CBr + [H]", "bond_dissociation_enthalpy_kcal_per_mol": 98.6}
{"bond": "N-H", "radicals_formed": "CC(=O)[N]C=NOC(=O)CBr + [H]", "bond_dissociation_enthalpy_kcal_per_mol": 103.5}
{"bond": "C-N", "radicals_formed": "CC([NH])=O + [CH]=NOC(=O)CBr", "bond_dissociation_enthalpy_kcal_per_mol": 110.2}
{"bond": "C-H", "radicals_formed": "CC(=O)N[C]=NOC(=O)CBr + [H]", "bond_dissociation_enthalpy_kcal_per_mol": 110.6}

**CC(=O)OC=NOC(=O)CCC#N**

{"bond": "N-O", "radicals_formed": "CC(=O)OC=[N] + N#CCCC([O])=O", "bond_dissociation_enthalpy_kcal_per_mol": 56.3}
{"bond": "C-O", "radicals_formed": "CC(=O)OC=N[O] + N#CCC[C]=O", "bond_dissociation_enthalpy_kcal_per_mol": 78.1}
{"bond": "C-O", "radicals_formed": "C[C]=O + N#CCCC(=O)ON=C[O]", "bond_dissociation_enthalpy_kcal_per_mol": 78.2}
{"bond": "C-C", "radicals_formed": "[CH2]C(=O)ON=COC(C)=O + [CH2]C#N", "bond_dissociation_enthalpy_kcal_per_mol": 81.9}
{"bond": "C-C", "radicals_formed": "CC(=O)OC=NO[C]=O + [CH2]CC#N", "bond_dissociation_enthalpy_kcal_per_mol": 93.9}
{"bond": "C-H", "radicals_formed": "CC(=O)OC=NOC(=O)C[CH]C#N + [H]", "bond_dissociation_enthalpy_kcal_per_mol": 95.4}
{"bond": "C-O", "radicals_formed": "CC([O])=O + [CH]=NOC(=O)CCC#N", "bond_dissociation_enthalpy_kcal_per_mol": 96.8}
{"bond": "C-H", "radicals_formed": "CC(=O)OC=NOC(=O)[CH]CC#N + [H]", "bond_dissociation_enthalpy_kcal_per_mol": 98.8}
{"bond": "C-H", "radicals_formed": "[CH2]C(=O)OC=NOC(=O)CCC#N + [H]", "bond_dissociation_enthalpy_kcal_per_mol": 99.6}
{"bond": "C-C", "radicals_formed": "[CH3] + N#CCCC(=O)ON=CO[C]=O", "bond_dissociation_enthalpy_kcal_per_mol": 99.9}
{"bond": "C-H", "radicals_formed": "CC(=O)O[C]=NOC(=O)CCC#N + [H]", "bond_dissociation_enthalpy_kcal_per_mol": 112.0}
{"bond": "C-C", "radicals_formed": "[CH2]CC(=O)ON=COC(C)=O + [C]#N", "bond_dissociation_enthalpy_kcal_per_mol": 122.5}